## Calculated electron affinities of radicals (gas phase, 298.15 K, machine-learned potential, ±0.5 kcal/mol)

radical	anion	electron affinity (kcal/mol)
[CH2]C(=O)C1CSCS1	[CH2-]C(=O)C1CSCS1	51.9
CC(=O)[C]1CSCS1	CC(=O)[C-]1CSCS1	44.9
[CH2]C(=O)OC1CSCS1	[CH2-]C(=O)OC1CSCS1	50.2